## Calculated isomers (isolated molecules, 298.15 K)

### C9H8N2O (±0.9 kJ/mol)

isomer	relative enthalpy (kJ/mol)
N#Cc1ccc(C/N=C\O)cc1	12
N#Cc1ccc(C/N=C/O)cc1	0

### C9H9F (±0.8 kJ/mol)

isomer	relative enthalpy (kJ/mol)
F/C=C/Cc1ccccc1	2
F/C=C\Cc1ccccc1	0

### C10H10SSi (±2 kJ/mol)

isomer	relative enthalpy (kJ/mol)
[SiH3]c1ccc(-c2cccs2)cc1	15
[SiH3]c1cccc(-c2cccs2)c1	15
[SiH3]c1ccc(-c2ccccc2)s1	0

### C6H15N3 (±1.7 kJ/mol)

isomer	relative enthalpy (kJ/mol)
CN(C)N1CCNCC1	97
C[C@@H]1NC[C@@H](N(C)C)N1	0

### C11H11NO4 (±1.1 kJ/mol)

isomer	relative enthalpy (kJ/mol)
C#CC[C@@H](O)[C@@H](O)c1ccc([N+](=O)[O-])cc1	0
C#CC[C@@H](O)[C@H](O)c1ccc([N+](=O)[O-])cc1	2

### C7H10N2O2 (±2 kJ/mol)

isomer	relative enthalpy (kJ/mol)
CC(=O)N[C@@H](CC#N)CC=O	15
CC#C[C@@H](CNC(C)=O)N=O	355
N#CC[C@@H](CC=O)CC(N)=O	0
CC(=O)NC[C@@H](C#N)CC=O	18
C#CCC[C@@H](N=O)NC(C)=O	357

### C8H15NO3 (±2 kJ/mol)

isomer	relative enthalpy (kJ/mol)
COC(=O)[C@@H](C)CCNC(C)=O	31
CC(=O)NCC[C@@H](C)OC(C)=O	0
COC(=O)CC[C@@H](C)NC(C)=O	21
CC(=O)N[C@@H](C)CCOC(C)=O	10

### C7H15N3 (±0.8 kJ/mol)

isomer	relative enthalpy (kJ/mol)
CN[C@@H]1CC[C@@H]2CNN[C@H]21	43
CN[C@@H]1CC[C@H]2CNN[C@@H]21	42
CN[C@@H]1CC[C@H]2CNN[C@H]21	0
CN[C@@H]1CC[C@@H]2CNN[C@@H]21	2